# Conformers (calculated, gas phase, atoms numbered as in the SMILES, hydrogens last, machine-learned potential, ±0.1 kcal/mol)

## C#Cc1ccncc1O

| conformer | shape | energy above the lowest (kcal/mol) |
| --- | --- | --- |
| 1 | C7-C8-O9-H14 180° | 0.00 |
| 2 | C7-C8-O9-H14 0° | 2.80 |

14
C#Cc1ccncc1O conformer 1, 0.00 kcal/mol
C 2.8456 -0.4433 0.9250
C 1.7146 -0.1389 0.6294
C 0.3724 0.1287 0.2258
C -0.3190 1.2861 0.5913
C -1.6193 1.4573 0.1505
N -2.2592 0.5643 -0.6156
C -1.6048 -0.5379 -0.9637
C -0.2930 -0.8039 -0.5725
O 0.2807 -1.9562 -0.9833
H 3.8426 -0.6798 1.2045
H 0.1616 2.0311 1.2077
H -2.1767 2.3440 0.4178
H -2.1246 -1.2575 -1.5823
H 1.1790 -1.9939 -0.6347

14
C#Cc1ccncc1O conformer 2, 2.80 kcal/mol
C -1.2486 -0.7535 2.7874
C -0.7029 -0.4450 1.7569
C -0.0403 -0.0758 0.5489
C 1.2789 0.3800 0.5472
C 1.8829 0.7261 -0.6514
N 1.2628 0.6483 -1.8321
C 0.0053 0.2143 -1.8340
C -0.6889 -0.1578 -0.6857
O -1.9705 -0.5975 -0.7157
H -1.7338 -1.0251 3.6917
H 1.8173 0.4582 1.4800
H 2.9043 1.0799 -0.6689
H -0.4889 0.1544 -2.7987
H -2.2775 -0.6065 -1.6257

## C#Cc1cnccc1C(=O)O

| conformer | shape | energy above the lowest (kcal/mol) |
| --- | --- | --- |
| 1 | C7-C8-C9-O10 163°; C8-C9-O11-H16 179° | 0.00 |
| 2 | C7-C8-C9-O10 0°; C8-C9-O11-H16 0° | 0.82 |

16
C#Cc1cnccc1C(=O)O conformer 1, 0.00 kcal/mol
C 2.5450 -1.9831 0.3579
C 1.7075 -1.1580 0.0884
C 0.8134 -0.1149 -0.2963
C 1.2869 0.8611 -1.1868
N 0.5722 1.8926 -1.6222
C -0.6789 2.0048 -1.1666
C -1.2487 1.1090 -0.2748
C -0.5008 0.0225 0.1692
C -1.1012 -0.9757 1.0978
O -0.6678 -2.0749 1.3122
O -2.2244 -0.5062 1.6812
H 3.2515 -2.7331 0.6135
H 2.3012 0.7803 -1.5543
H -1.2461 2.8503 -1.5312
H -2.2620 1.2462 0.0682
H -2.5477 -1.2209 2.2438

16
C#Cc1cnccc1C(=O)O conformer 2, 0.82 kcal/mol
C -2.7552 -1.1853 0.6619
C -1.7468 -0.7088 0.1972
C -0.5629 -0.1484 -0.3751
C -0.5659 0.1004 -1.7563
N 0.4586 0.6131 -2.4248
C 1.5571 0.9070 -1.7208
C 1.6665 0.7047 -0.3540
C 0.5951 0.1660 0.3509
C 0.8058 -0.0181 1.8355
O 1.8463 0.2886 2.3494
O -0.1888 -0.5293 2.5669
H -3.6422 -1.6048 1.0699
H -1.4544 -0.1350 -2.3273
H 2.3834 1.3232 -2.2805
H 2.5687 0.9559 0.1819
H -0.9653 -0.7290 2.0251

## C#Cc1cnccc1NC(C)=O

| conformer | shape | energy above the lowest (kcal/mol) |
| --- | --- | --- |
| 1 | C7-C8-N9-C10 -1°; C8-N9-C10-C11 -178° | 0.00 |
| 2 | C7-C8-N9-C10 -18°; C8-N9-C10-C11 -1° | 4.24 |
| 3 | C7-C8-N9-C10 124°; C8-N9-C10-C11 -174° | 6.91 |
| 4 | C7-C8-N9-C10 -123°; C8-N9-C10-C11 0° | 6.96 |

## C=Cc1ccncc1C(F)(F)F

| conformer | shape | energy above the lowest (kcal/mol) |
| --- | --- | --- |
| 1 | C1-C2-C3-C4 -28°; C7-C8-C9-F10 4° | 0.00 |
| 2 | C1-C2-C3-C4 131°; C7-C8-C9-F10 14° | 2.79 |

18
C=Cc1ccncc1C(F)(F)F conformer 1, 0.00 kcal/mol
C -2.3876 -1.3585 -0.3022
C -1.5680 -0.5218 0.3388
C -0.1408 -0.3728 0.0107
C 0.5854 -1.4252 -0.5446
C 1.9222 -1.2492 -0.8682
N 2.5924 -0.1124 -0.6713
C 1.9092 0.8944 -0.1268
C 0.5668 0.8172 0.2292
C -0.1036 2.0185 0.8304
F 0.7075 3.0765 0.8755
F -1.1897 2.3835 0.1375
F -0.5094 1.7843 2.0887
H -2.0511 -1.9717 -1.1265
H -3.4283 -1.4279 -0.0253
H -1.9639 0.1020 1.1273
H 0.1166 -2.3847 -0.7053
H 2.4868 -2.0648 -1.3005
H 2.4556 1.8125 0.0328

18
C=Cc1ccncc1C(F)(F)F conformer 2, 2.79 kcal/mol
C 0.4386 -2.4038 -0.8100
C 1.1161 -1.3496 -0.3554
C 0.5347 -0.1465 0.2729
C 1.1007 0.2862 1.4725
C 0.5804 1.3855 2.1359
N -0.4531 2.0981 1.6840
C -0.9783 1.7125 0.5224
C -0.5313 0.6195 -0.2188
C -1.1997 0.3435 -1.5385
F -1.9382 1.3836 -1.9391
F -0.3195 0.0957 -2.5105
F -2.0314 -0.7092 -1.4769
H -0.6393 -2.4458 -0.7971
H 0.9678 -3.2602 -1.2005
H 2.1993 -1.3794 -0.3561
H 1.9390 -0.2524 1.8919
H 1.0110 1.7115 3.0735
H -1.7968 2.3108 0.1499

## C=Cc1ccncc1C(N)=O

| conformer | shape | energy above the lowest (kcal/mol) |
| --- | --- | --- |
| 1 | C1-C2-C3-C4 27°; C7-C8-C9-N10 37°; C8-C9-N10-H18 18° | 0.00 |
| 2 | C1-C2-C3-C4 -39°; C7-C8-C9-N10 146°; C8-C9-N10-H18 -12° | 0.40 |
| 3 | C1-C2-C3-C4 145°; C7-C8-C9-N10 120°; C8-C9-N10-H18 16° | 1.93 |

19
C=Cc1ccncc1C(N)=O conformer 1, 0.00 kcal/mol
C 2.4640 -0.7752 -1.5086
C 1.2220 -0.9030 -1.0350
C 0.4802 0.1899 -0.3886
C 0.7553 1.5242 -0.6918
C 0.0496 2.5401 -0.0669
N -0.9173 2.3305 0.8310
C -1.2004 1.0579 1.1032
C -0.5550 -0.0396 0.5310
C -0.9341 -1.4232 0.9551
N -2.2597 -1.6039 1.2167
O -0.1196 -2.3163 1.0922
H 2.9615 -1.6121 -1.9749
H 3.0235 0.1452 -1.4164
H 0.7297 -1.8626 -1.0884
H 1.5049 1.7700 -1.4297
H 0.2642 3.5747 -0.3004
H -1.9708 0.8952 1.8470
H -2.9449 -0.9548 0.8809
H -2.5530 -2.5370 1.4436

19
C=Cc1ccncc1C(N)=O conformer 2, 0.40 kcal/mol
C 2.4587 -0.9252 0.5915
C 1.5592 0.0516 0.4491
C 0.3581 -0.0658 -0.3980
C 0.4403 -0.7143 -1.6322
C -0.6788 -0.7970 -2.4444
N -1.8655 -0.2683 -2.1291
C -1.9418 0.3636 -0.9607
C -0.8832 0.4871 -0.0573
C -1.2035 1.2032 1.2197
N -0.5543 0.7774 2.3381
O -2.0184 2.1056 1.2487
H 3.3360 -0.7862 1.2057
H 2.3333 -1.8845 0.1077
H 1.6971 0.9861 0.9771
H 1.3839 -1.1198 -1.9681
H -0.6193 -1.2966 -3.4025
H -2.8938 0.8065 -0.7016
H -0.0402 -0.0833 2.3443
H -0.8678 1.1600 3.2121

19
C=Cc1ccncc1C(N)=O conformer 3, 1.93 kcal/mol
C 1.8133 0.6869 -1.4874
C 1.6661 0.5187 -0.1708
C 0.5611 -0.2110 0.4722
C 0.8329 -0.9448 1.6295
C -0.1602 -1.7177 2.2090
N -1.4010 -1.8134 1.7216
C -1.6668 -1.1018 0.6285
C -0.7473 -0.2767 -0.0211
C -1.2702 0.4861 -1.2030
N -1.1996 1.8404 -1.1049
O -1.7993 -0.0781 -2.1415
H 2.6792 1.1975 -1.8826
H 1.0947 0.3032 -2.1989
H 2.4417 0.8741 0.4978
H 1.8255 -0.9298 2.0583
H 0.0480 -2.2959 3.0997
H -2.6719 -1.1752 0.2335
H -0.6096 2.2661 -0.4154
H -1.4367 2.3712 -1.9244

## C=Cc1ccncc1C=O

| conformer | shape | energy above the lowest (kcal/mol) |
| --- | --- | --- |
| 1 | C1-C2-C3-C4 -31°; C7-C8-C9-O10 177° | 0.00 |
| 2 | C1-C2-C3-C4 0°; C7-C8-C9-O10 0° | 1.95 |

17
C=Cc1ccncc1C=O conformer 1, 0.00 kcal/mol
C 0.8547 -1.0080 2.3883
C 0.9941 -0.1385 1.3834
C 0.1937 -0.2033 0.1522
C -0.2656 -1.4238 -0.3412
C -1.0322 -1.4665 -1.4980
N -1.3698 -0.3893 -2.2131
C -0.9178 0.7748 -1.7530
C -0.1456 0.9361 -0.6018
C 0.2382 2.3235 -0.2694
O 0.8591 2.6826 0.7056
H 1.4620 -0.9240 3.2768
H 0.1166 -1.7984 2.3645
H 1.6903 0.6812 1.4713
H -0.0071 -2.3450 0.1604
H -1.3863 -2.4167 -1.8764
H -1.1853 1.6517 -2.3323
H -0.0990 3.0635 -1.0173

17
C=Cc1ccncc1C=O conformer 2, 1.95 kcal/mol
C 1.3560 2.2190 0.9191
C 1.2778 0.9282 0.5813
C 0.0702 0.2510 0.0815
C -1.1364 0.9414 -0.0784
C -2.2557 0.2795 -0.5463
N -2.2792 -1.0215 -0.8723
C -1.1379 -1.6809 -0.7247
C 0.0549 -1.1106 -0.2595
C 1.2348 -2.0029 -0.1611
O 1.2034 -3.1766 -0.4582
H 2.2866 2.6312 1.2782
H 0.5160 2.8946 0.8525
H 2.1729 0.3333 0.6824
H -1.2114 1.9915 0.1593
H -3.1883 0.8142 -0.6695
H -1.1369 -2.7309 -0.9842
H 2.1734 -1.5603 0.1998